## Calculated conformers (gas phase, atoms numbered as in the SMILES, hydrogens last, from a machine-learned potential, ±0.4 kJ/mol)

### C=C[C@@H](SC)S/C=C/c1ccc(C)cc1

{"conformer": "1", "shape": "C1-C2-C3-S4 114°; C2-C3-S4-C5 -178°; C2-C3-S6-C7 -63°; C3-S6-C7-C8 144°; C7-C8-C9-C10 -11°", "energy_above_the_lowest_kj_per_mol": 0.00}
{"conformer": "2", "shape": "C1-C2-C3-S4 126°; C2-C3-S4-C5 -170°; C2-C3-S6-C7 70°; C3-S6-C7-C8 144°; C7-C8-C9-C10 -3°", "energy_above_the_lowest_kj_per_mol": 0.12}
{"conformer": "3", "shape": "C1-C2-C3-S4 112°; C2-C3-S4-C5 -73°; C2-C3-S6-C7 172°; C3-S6-C7-C8 -149°; C7-C8-C9-C10 8°", "energy_above_the_lowest_kj_per_mol": 0.49}
{"conformer": "4", "shape": "C1-C2-C3-S4 10°; C2-C3-S4-C5 68°; C2-C3-S6-C7 169°; C3-S6-C7-C8 -152°; C7-C8-C9-C10 0°", "energy_above_the_lowest_kj_per_mol": 2.37}
{"conformer": "5", "shape": "C1-C2-C3-S4 121°; C2-C3-S4-C5 -68°; C2-C3-S6-C7 62°; C3-S6-C7-C8 143°; C7-C8-C9-C10 170°", "energy_above_the_lowest_kj_per_mol": 2.64}

### C=C[C@@H](SC)S/C=C\c1ccc(C)cc1

{"conformer": "1", "shape": "C1-C2-C3-S4 -7°; C2-C3-S4-C5 -174°; C2-C3-S6-C7 -63°; C3-S6-C7-C8 161°; C7-C8-C9-C10 24°", "energy_above_the_lowest_kj_per_mol": 0.00}
{"conformer": "2", "shape": "C1-C2-C3-S4 125°; C2-C3-S4-C5 -170°; C2-C3-S6-C7 70°; C3-S6-C7-C8 159°; C7-C8-C9-C10 26°", "energy_above_the_lowest_kj_per_mol": 0.46}
{"conformer": "3", "shape": "C1-C2-C3-S4 112°; C2-C3-S4-C5 -180°; C2-C3-S6-C7 -67°; C3-S6-C7-C8 156°; C7-C8-C9-C10 25°", "energy_above_the_lowest_kj_per_mol": 1.49}
{"conformer": "4", "shape": "C1-C2-C3-S4 114°; C2-C3-S4-C5 -72°; C2-C3-S6-C7 171°; C3-S6-C7-C8 -161°; C7-C8-C9-C10 156°", "energy_above_the_lowest_kj_per_mol": 1.49}
{"conformer": "5", "shape": "C1-C2-C3-S4 127°; C2-C3-S4-C5 -168°; C2-C3-S6-C7 66°; C3-S6-C7-C8 47°; C7-C8-C9-C10 -143°", "energy_above_the_lowest_kj_per_mol": 4.68}

### C=C[C@@H](SC)S/C=C/c1ccc(OC)cc1

{"conformer": "1", "shape": "C1-C2-C3-S4 126°; C2-C3-S4-C5 -170°; C2-C3-S6-C7 70°; C3-S6-C7-C8 143°; C7-C8-C9-C10 -3°", "energy_above_the_lowest_kj_per_mol": 0.00}
{"conformer": "2", "shape": "C1-C2-C3-S4 -11°; C2-C3-S4-C5 -174°; C2-C3-S6-C7 -62°; C3-S6-C7-C8 153°; C7-C8-C9-C10 -5°", "energy_above_the_lowest_kj_per_mol": 0.38}
{"conformer": "3", "shape": "C1-C2-C3-S4 125°; C2-C3-S4-C5 -170°; C2-C3-S6-C7 69°; C3-S6-C7-C8 142°; C7-C8-C9-C10 -15°", "energy_above_the_lowest_kj_per_mol": 0.56}
{"conformer": "4", "shape": "C1-C2-C3-S4 113°; C2-C3-S4-C5 -72°; C2-C3-S6-C7 173°; C3-S6-C7-C8 -142°; C7-C8-C9-C10 -164°", "energy_above_the_lowest_kj_per_mol": 0.90}
{"conformer": "5", "shape": "C1-C2-C3-S4 113°; C2-C3-S4-C5 -73°; C2-C3-S6-C7 171°; C3-S6-C7-C8 -146°; C7-C8-C9-C10 -167°", "energy_above_the_lowest_kj_per_mol": 1.05}

### C=C[C@@H](SC)S/C=C\c1ccc(OC)cc1

{"conformer": "1", "shape": "C1-C2-C3-S4 125°; C2-C3-S4-C5 -170°; C2-C3-S6-C7 71°; C3-S6-C7-C8 158°; C7-C8-C9-C10 27°", "energy_above_the_lowest_kj_per_mol": 0.00}
{"conformer": "2", "shape": "C1-C2-C3-S4 114°; C2-C3-S4-C5 -72°; C2-C3-S6-C7 171°; C3-S6-C7-C8 -160°; C7-C8-C9-C10 155°", "energy_above_the_lowest_kj_per_mol": 0.98}
{"conformer": "3", "shape": "C1-C2-C3-S4 113°; C2-C3-S4-C5 -72°; C2-C3-S6-C7 171°; C3-S6-C7-C8 -160°; C7-C8-C9-C10 157°", "energy_above_the_lowest_kj_per_mol": 1.68}
{"conformer": "4", "shape": "C1-C2-C3-S4 8°; C2-C3-S4-C5 72°; C2-C3-S6-C7 172°; C3-S6-C7-C8 162°; C7-C8-C9-C10 24°", "energy_above_the_lowest_kj_per_mol": 2.29}
{"conformer": "5", "shape": "C1-C2-C3-S4 128°; C2-C3-S4-C5 -167°; C2-C3-S6-C7 66°; C3-S6-C7-C8 48°; C7-C8-C9-C10 39°", "energy_above_the_lowest_kj_per_mol": 4.49}